# Bonds broken and formed, computed (isolated molecules, 298.15 K, bond dissociation enthalpies in kJ/mol, ±2 kJ/mol)

O=[N+]([O-])C1CCC(Cl)O1 + CCl → C + O=[N+]([O-])C1(Cl)CCC(Cl)O1: ΔH -1.6 kJ/mol
  broken: H-C in O=[N+]([O-])C1CCC(Cl)O1 394.3, C-Cl in CCl 349.7
  formed: H-C in C 438.0, C-Cl in O=[N+]([O-])C1(Cl)CCC(Cl)O1 307.6